Bonds broken and formed (computed, isolated molecules, 298.15 K, bond dissociation enthalpies in kcal/mol, machine-learned potential, ±0.6 kcal/mol)

CCCC(C)(C)C1CC(C)NCO1 + hydrogen sulfide (S) → CCCC(C)(C)S + CC1CCOCN1: ΔH 6.1 kcal/mol
  broken: C-C in CCCC(C)(C)C1CC(C)NCO1 83.8, S-H in hydrogen sulfide (S) 90.9
  formed: C-S in CCCC(C)(C)S 72.8, C-H in CC1CCOCN1 95.8